# Reaction thermochemistry, calculated (isolated molecules, 298.15 K, ±0.02 eV)

| reaction | type | heat of reaction (eV) | Gibbs energy of reaction (eV) |
| --- | --- | --- | --- |
| C=C(C)COCP(C)C + hydrogen chloride (Cl) → CC(CCl)COCP(C)C | addition of hydrogen chloride to the C=C bond | -0.615 | -0.140 |
| C=C(C)COCP(C)C + hydrogen bromide (Br) → CC(CBr)COCP(C)C | addition of hydrogen bromide to the C=C bond | -0.686 | -0.217 |
| C=CCCOCSC + chlorine (ClCl) → C=CCCOC(Cl)SC + hydrogen chloride (Cl) | chlorination of a saturated carbon | -1.324 | -1.283 |
| C=CCCOCSC + 1,3-butadiene (C=CC=C) → CSCOCCC1CC=CCC1 | Diels-Alder reaction with 1,3-butadiene | -1.664 | -1.000 |
| C=CCOCC + water (O) → CCOCCCO | addition of water to the C=C bond | -0.497 | -0.002 |
| C=CCOCC + hydrogen chloride (Cl) → CCOCCCCl | addition of hydrogen chloride to the C=C bond | -0.724 | -0.263 |
| C=CCOCC#N + water (O) → N#CCOCCCO | addition of water to the C=C bond | -0.428 | 0.065 |
| C=CCOCC#N + methane (C) → propene (C=CC) + COCC#N | exchange of groups with methane | 0.201 | 0.107 |
| C=CCOCC(=O)OC + 1,3-butadiene (C=CC=C) → COC(=O)COCC1CC=CCC1 | Diels-Alder reaction with 1,3-butadiene | -1.774 | -1.120 |
| C=CCOCC(=O)OC + hydrogen chloride (Cl) → COC(=O)COCC(C)Cl | addition of hydrogen chloride to the C=C bond | -0.767 | -0.300 |
| C=CCOCC(C)(C)C + water (O) → CC(O)COCC(C)(C)C | addition of water to the C=C bond | -0.647 | -0.154 |
| C=CCOCC(C)(C)C + water (O) → CC(C)(C)COCCCO | addition of water to the C=C bond | -0.494 | 0.010 |
| C=CCOCC(C)C + hydrogen bromide (Br) → CC(C)COCCCBr | addition of hydrogen bromide to the C=C bond | -0.806 | -0.321 |
| C=CCOCC(C)C + water (O) → CC(C)COCC(C)O | addition of water to the C=C bond | -0.650 | -0.159 |
| C=CCOCC(N)=O + hydrogen chloride (Cl) → CC(Cl)COCC(N)=O | addition of hydrogen chloride to the C=C bond | -0.809 | -0.314 |
| C=CCOCC(N)=O + methane (C) → ethylene (C=C) + CCOCC(N)=O | exchange of groups with methane | 0.149 | 0.103 |
| C=CCOCC1CC1 + hydrogen bromide (Br) → BrCCCOCC1CC1 | addition of hydrogen bromide to the C=C bond | -0.820 | -0.341 |
| C=CCOCC1CC1 + chlorine (ClCl) → C=CCOCC1(Cl)CC1 + hydrogen chloride (Cl) | chlorination of a saturated carbon | -1.295 | -1.259 |
| C=CCOCCC + chlorine (ClCl) → C=CCOCCCCl + hydrogen chloride (Cl) | chlorination of a saturated carbon | -1.281 | -1.248 |
| C=CCOCCC + water (O) → CCCOCCCO | addition of water to the C=C bond | -0.508 | -0.008 |
| C=CCOCCN + hydrogen chloride (Cl) → NCCOCCCCl | addition of hydrogen chloride to the C=C bond | -0.726 | -0.258 |
| C=CCOCCN + hydrogen ([H][H]) → CCCOCCN | hydrogenation of the C=C bond | -1.367 | -0.998 |
| C=CCOCCO + hydrogen chloride (Cl) → OCCOCCCCl | addition of hydrogen chloride to the C=C bond | -0.681 | -0.234 |
| C=CCOCCO + hydrogen chloride (Cl) → CC(Cl)COCCO | addition of hydrogen chloride to the C=C bond | -0.736 | -0.264 |